# Calculated conformers of CSCC(=O)/C=C/CC(=O)O (isolated molecules, atoms numbered as in the SMILES, hydrogens last, from a machine-learned potential, ±0.1 kcal/mol)

conformer	shape	energy above the lowest (kcal/mol)
1	C1-S2-C3-C4 67°; S2-C3-C4-O5 -96°; C3-C4-C6-C7 0°; C6-C7-C8-C9 -131°; C7-C8-C9-O10 -10°	0.00
2	C1-S2-C3-C4 62°; S2-C3-C4-O5 -108°; C3-C4-C6-C7 -175°; C6-C7-C8-C9 -127°; C7-C8-C9-O10 -5°	0.15
3	C1-S2-C3-C4 -65°; S2-C3-C4-O5 105°; C3-C4-C6-C7 -172°; C6-C7-C8-C9 -126°; C7-C8-C9-O10 -4°	0.18
4	C1-S2-C3-C4 66°; S2-C3-C4-O5 -105°; C3-C4-C6-C7 175°; C6-C7-C8-C9 116°; C7-C8-C9-O10 -119°	0.30
5	C1-S2-C3-C4 -68°; S2-C3-C4-O5 95°; C3-C4-C6-C7 -3°; C6-C7-C8-C9 -136°; C7-C8-C9-O10 -20°	0.58